Computed proton affinities (gas phase, 298.15 K, machine-learned potential, ±0.5 kcal/mol)

Nc1ccc2snnc2c1:

ion formed	atom	proton affinity (kcal/mol)
Nc1ccc2sn[nH+]c2c1	N	218.0
Nc1ccc2s[nH+]nc2c1	N	212.1
[NH3+]c1ccc2snnc2c1	N	203.3

Nc1cccc(C(=O)c2ccc[nH]2)c1:

ion formed	atom	proton affinity (kcal/mol)
Nc1cccc(C(=[OH+])c2ccc[nH]2)c1	O	220.9
[NH3+]c1cccc(C(=O)c2ccc[nH]2)c1	N	210.6

Nc1cccc(F)c1O:

ion formed	atom	proton affinity (kcal/mol)
[NH3+]c1cccc(F)c1O	N	209.8

Nc1cccc(N)c1Cl:

ion formed	atom	proton affinity (kcal/mol)
Nc1cccc([NH3+])c1Cl	N	211.5